## Calculated electron affinities of radicals (gas phase, 298.15 K, from a machine-learned potential, ±0.6 kcal/mol)

radical                              anion                                 electron affinity (kcal/mol)
CC(=O)Oc1cccc(C[CH]C(N)=O)c1         CC(=O)Oc1cccc(C[CH-]C(N)=O)c1         40.8
[CH2]C(=O)OCCc1cccc(S)c1             [CH2-]C(=O)OCCc1cccc(S)c1             46.4
[CH2]C(=O)Oc1cccc(CCC(C)(C)C)c1      [CH2-]C(=O)Oc1cccc(CCC(C)(C)C)c1      50.4
CC(=O)Oc1cccc(C[CH]C=O)c1            CC(=O)Oc1cccc(C[CH-]C=O)c1            52.0
[CH2]C(=O)OCCc1cccc([N+](=O)[O-])c1  [CH2-]C(=O)OCCc1cccc([N+](=O)[O-])c1  52.2
[CH2]C(=O)Oc1cccc(CCC=O)c1           [CH2-]C(=O)Oc1cccc(CCC=O)c1           53.7
[CH2]C(=O)Oc1cccc(CC[N+](=O)[O-])c1  [CH2-]C(=O)Oc1cccc(CC[N+](=O)[O-])c1  56.4
CC(=O)OCCc1cccc([S])c1               CC(=O)OCCc1cccc([S-])c1               56.8
[CH2]C(=O)Oc1cccc(CCC(N)=O)c1        [CH2-]C(=O)Oc1cccc(CCC(N)=O)c1        60.8
CC(=O)Oc1cccc(CCC([NH])=O)c1         CC(=O)Oc1cccc(CCC([NH-])=O)c1         70.8